Calculated proton affinities (isolated molecules, 298.15 K, from a machine-learned potential, ±0.4 kcal/mol)

C=C(C)C1COCO1:

ion formed	atom	proton affinity (kcal/mol)
C=C(C)C1COC[OH+]1	O	193.6
C=C(C)C1C[OH+]CO1	O	191.1

C=CC1COCO1:

ion formed	atom	proton affinity (kcal/mol)
C=CC1COC[OH+]1	O	193.4
C=CC1C[OH+]CO1	O	190.9